## Enthalpies of homolysis (computed, gas phase, 298.15 K, some bonds left out, ±1.9 kJ/mol)

### COCCC(C)N=O

bond  radicals formed                         enthalpy of homolysis (kJ/mol)
C-N   C[CH]CCOC + [N]=O                       170.5
C-C   COCC[CH]N=O + methyl radical ([CH3])    251.0
C-C   [CH2]COC + C[CH]N=O                     252.0
C-H   COCC[C](C)N=O + hydrogen atom ([H])     281.8
C-O   methyl radical ([CH3]) + CC(CC[O])N=O   352.5
C-O   methoxy radical (C[O]) + [CH2]CC(C)N=O  361.0
C-H   CO[CH]CC(C)N=O + hydrogen atom ([H])    396.0
C-H   [CH2]OCCC(C)N=O + hydrogen atom ([H])   403.6

### NCc1cc(S)[nH]n1

bond  radicals formed                             enthalpy of homolysis (kJ/mol)
C-N   amino radical ([NH2]) + [CH2]c1cc(S)[nH]n1  315.6
S-H   NCc1cc([S])[nH]n1 + hydrogen atom ([H])     316.7
C-H   N[CH]c1cc(S)[nH]n1 + hydrogen atom ([H])    349.9
C-S   NCc1c[c][nH]n1 + sulfanyl radical ([SH])    392.5
N-H   NCC1=N[N]C(S)=C1 + hydrogen atom ([H])      405.2
N-H   [NH]Cc1cc(S)[nH]n1 + hydrogen atom ([H])    421.6
C-C   [CH2]N + Sc1c[c]n[nH]1                      422.6
C-H   NCc1[c]c(S)[nH]n1 + hydrogen atom ([H])     506.0

### CS(=O)NCC(=O)O

bond  radicals formed                           enthalpy of homolysis (kJ/mol)
N-S   C[S]=O + [NH]CC(=O)O                      228.8
C-S   methyl radical ([CH3]) + O=[S]NCC(=O)O    230.7
C-N   CS([NH])=O + [CH2]C(=O)O                  297.9
C-H   CS(=O)N[CH]C(=O)O + hydrogen atom ([H])   352.8
C-C   [CH2]NS(C)=O + O=[C]O                     366.6
N-H   CS(=O)[N]CC(=O)O + hydrogen atom ([H])    389.9
C-H   [CH2]S(=O)NCC(=O)O + hydrogen atom ([H])  429.1
C-O   CS(=O)NC[C]=O + hydroxyl radical ([OH])   461.2
O-H   CS(=O)NCC([O])=O + hydrogen atom ([H])    465.7